**Calculated electron affinities of radicals (gas phase, 298.15 K, from a machine-learned potential, ±0.019 eV)**

{"radical": "C[N]C1CCC(OC)C1", "anion": "C[N-]C1CCC(OC)C1", "electron_affinity_ev": 0.889}
{"radical": "CCCCC(C)[O]", "anion": "CCCCC(C)[O-]", "electron_affinity_ev": 1.984}
{"radical": "N#CC(=O)[C]1CC1", "anion": "N#CC(=O)[C-]1CC1", "electron_affinity_ev": 2.646}
{"radical": "[O]NC1CCCN1", "anion": "[O-]NC1CCCN1", "electron_affinity_ev": 0.796}
{"radical": "O[N]C1CCCN1", "anion": "O[N-]C1CCCN1", "electron_affinity_ev": 0.566}
{"radical": "ONC1CCC[N]1", "anion": "ONC1CCC[N-]1", "electron_affinity_ev": 1.482}
{"radical": "NCC=CC(=O)[CH]Br", "anion": "NCC=CC(=O)[CH-]Br", "electron_affinity_ev": 2.330}